**Bonds broken and formed, calculated (isolated molecules, 298.15 K, bond dissociation enthalpies in kJ/mol, machine-learned potential, ±2 kJ/mol)**

Oc1ncon1 + methane, C → Cc1nc(O)no1 + hydrogen, [H][H]
Broken: C-H in Oc1ncon1 499, C-H in methane, C 438
Formed: C-C in Cc1nc(O)no1 481, H-H in hydrogen, [H][H] 435
ΔH = 937 - 916 = 21 kJ/mol

COCC(C)(C)OC(C)=O + methane, C → COCC(C)(C)C + acetic acid, CC(=O)O
Broken: C-O in COCC(C)(C)OC(C)=O 371, C-H in methane, C 438
Formed: C-C in COCC(C)(C)C 371, O-H in acetic acid, CC(=O)O 457
ΔH = 809 - 828 = -19 kJ/mol